**Calculated bond strengths (gas phase, 298.15 K, some bonds left out, ±0.5 kcal/mol)**

CC(N)C(=O)NCN:

| bond | radicals formed | bond dissociation enthalpy (kcal/mol) |
| --- | --- | --- |
| C-C | [CH3] + N[CH]C(=O)NCN | 78.1 |
| C-N | C[CH]C(=O)NCN + [NH2] | 82.3 |
| C-C | C[CH]N + NCN[C]=O | 82.7 |
| C-N | CC(N)[C]=O + [NH]CN | 98.3 |
| C-N | CC(N)C([NH])=O + [CH2]N | 94.4 |
| C-N | [CH2]NC(=O)C(C)N + [NH2] | 82.4 |
| C-H | [CH2]C(N)C(=O)NCN + [H] | 102.3 |
| C-H | C[C](N)C(=O)NCN + [H] | 85.0 |
| N-H | CC([NH])C(=O)NCN + [H] | 100.5 |
| N-H | CC(N)C(=O)[N]CN + [H] | 109.8 |
| C-H | CC(N)C(=O)N[CH]N + [H] | 93.5 |
| N-H | CC(N)C(=O)NC[NH] + [H] | 102.2 |

CC(N)C(=O)NCO:

| bond | radicals formed | bond dissociation enthalpy (kcal/mol) |
| --- | --- | --- |
| C-C | [CH3] + N[CH]C(=O)NCO | 76.9 |
| C-N | C[CH]C(=O)NCO + [NH2] | 82.0 |
| C-C | C[CH]N + O=[C]NCO | 84.1 |
| C-N | CC(N)[C]=O + [NH]CO | 99.1 |
| C-N | CC(N)C([NH])=O + [CH2]O | 100.1 |
| C-O | [CH2]NC(=O)C(C)N + [OH] | 92.4 |
| C-H | [CH2]C(N)C(=O)NCO + [H] | 102.5 |
| C-H | C[C](N)C(=O)NCO + [H] | 81.9 |
| N-H | CC([NH])C(=O)NCO + [H] | 100.7 |
| N-H | CC(N)C(=O)[N]CO + [H] | 111.5 |
| C-H | CC(N)C(=O)N[CH]O + [H] | 92.0 |
| O-H | CC(N)C(=O)NC[O] + [H] | 107.6 |

CCC(N)C(=O)NCF:

| bond | radicals formed | bond dissociation enthalpy (kcal/mol) |
| --- | --- | --- |
| C-C | [CH3] + [CH2]C(N)C(=O)NCF | 90.0 |
| C-C | [CH2]C + N[CH]C(=O)NCF | 72.1 |
| C-N | CC[CH]C(=O)NCF + [NH2] | 83.8 |
| C-C | CC[CH]N + O=[C]NCF | 84.0 |
| C-N | CCC(N)[C]=O + [NH]CF | 97.0 |
| C-N | CCC(N)C([NH])=O + [CH2]F | 102.8 |
| C-F | [CH2]NC(=O)C(N)CC + [F] | 108.8 |
| C-H | [CH2]CC(N)C(=O)NCF + [H] | 100.6 |
| C-H | C[CH]C(N)C(=O)NCF + [H] | 98.1 |
| C-H | CC[C](N)C(=O)NCF + [H] | 81.9 |
| N-H | CCC([NH])C(=O)NCF + [H] | 100.5 |
| N-H | CCC(N)C(=O)[N]CF + [H] | 112.3 |
| C-H | CCC(N)C(=O)N[CH]F + [H] | 98.3 |

CCC(N)C(=O)NCS:

| bond | radicals formed | bond dissociation enthalpy (kcal/mol) |
| --- | --- | --- |
| C-C | [CH3] + [CH2]C(N)C(=O)NCS | 90.1 |
| C-C | [CH2]C + N[CH]C(=O)NCS | 76.3 |
| C-N | CC[CH]C(=O)NCS + [NH2] | 82.4 |
| C-C | CC[CH]N + O=[C]NCS | 84.4 |
| C-N | CCC(N)[C]=O + [NH]CS | 97.9 |
| C-N | CCC(N)C([NH])=O + [CH2]S | 92.3 |
| C-S | [CH2]NC(=O)C(N)CC + [SH] | 68.5 |
| C-H | [CH2]CC(N)C(=O)NCS + [H] | 100.6 |
| C-H | C[CH]C(N)C(=O)NCS + [H] | 98.3 |
| C-H | CC[C](N)C(=O)NCS + [H] | 86.0 |
| N-H | CCC([NH])C(=O)NCS + [H] | 100.0 |
| N-H | CCC(N)C(=O)[N]CS + [H] | 109.3 |
| C-H | CCC(N)C(=O)N[CH]S + [H] | 91.6 |
| S-H | CCC(N)C(=O)NC[S] + [H] | 88.1 |

CCCNC(=O)C(C)N:

| bond | radicals formed | bond dissociation enthalpy (kcal/mol) |
| --- | --- | --- |
| C-C | [CH3] + [CH2]CNC(=O)C(C)N | 90.4 |
| C-C | [CH2]C + [CH2]NC(=O)C(C)N | 82.3 |
| C-N | [CH2]CC + CC(N)C([NH])=O | 98.2 |
| C-N | CCC[NH] + CC(N)[C]=O | 98.0 |
| C-C | CCCN[C]=O + C[CH]N | 82.6 |
| C-C | CCCNC(=O)[CH]N + [CH3] | 78.8 |
| C-N | C[CH]C(=O)NCCC + [NH2] | 82.5 |
| C-H | [CH2]CCNC(=O)C(C)N + [H] | 101.6 |
| C-H | C[CH]CNC(=O)C(C)N + [H] | 99.4 |
| C-H | CC[CH]NC(=O)C(C)N + [H] | 93.0 |
| N-H | CCC[N]C(=O)C(C)N + [H] | 109.5 |
| C-H | CCCNC(=O)[C](C)N + [H] | 86.0 |
| C-H | [CH2]C(N)C(=O)NCCC + [H] | 102.2 |
| N-H | CCCNC(=O)C(C)[NH] + [H] | 100.4 |

CCCNC(=O)C(N)F:

| bond | radicals formed | bond dissociation enthalpy (kcal/mol) |
| --- | --- | --- |
| C-C | [CH3] + [CH2]CNC(=O)C(N)F | 90.3 |
| C-C | [CH2]C + [CH2]NC(=O)C(N)F | 82.9 |
| C-N | [CH2]CC + [NH]C(=O)C(N)F | 98.1 |
| C-N | CCC[NH] + NC(F)[C]=O | 99.1 |
| C-C | CCCN[C]=O + N[CH]F | 85.8 |
| C-N | CCCNC(=O)[CH]F + [NH2] | 88.4 |
| C-F | CCCNC(=O)[CH]N + [F] | 105.1 |
| C-H | [CH2]CCNC(=O)C(N)F + [H] | 101.8 |
| C-H | C[CH]CNC(=O)C(N)F + [H] | 100.1 |
| C-H | CC[CH]NC(=O)C(N)F + [H] | 93.1 |
| N-H | CCC[N]C(=O)C(N)F + [H] | 108.7 |
| C-H | CCCNC(=O)[C](N)F + [H] | 88.5 |
| N-H | CCCNC(=O)C([NH])F + [H] | 101.5 |

CCCNC(=O)C(N)O:

| bond | radicals formed | bond dissociation enthalpy (kcal/mol) |
| --- | --- | --- |
| C-C | [CH3] + [CH2]CNC(=O)C(N)O | 90.5 |
| C-C | [CH2]C + [CH2]NC(=O)C(N)O | 82.8 |
| C-N | [CH2]CC + [NH]C(=O)C(N)O | 100.5 |
| C-N | CCC[NH] + NC(O)[C]=O | 103.6 |
| C-C | CCCN[C]=O + N[CH]O | 87.7 |
| C-N | CCCNC(=O)[CH]O + [NH2] | 80.3 |
| C-O | CCCNC(=O)[CH]N + [OH] | 90.8 |
| C-H | [CH2]CCNC(=O)C(N)O + [H] | 101.4 |
| C-H | C[CH]CNC(=O)C(N)O + [H] | 99.3 |
| C-H | CC[CH]NC(=O)C(N)O + [H] | 93.4 |
| N-H | CCC[N]C(=O)C(N)O + [H] | 110.7 |
| C-H | CCCNC(=O)[C](N)O + [H] | 85.7 |
| N-H | CCCNC(=O)C([NH])O + [H] | 102.0 |

CCCNC(=O)C(N)S:

| bond | radicals formed | bond dissociation enthalpy (kcal/mol) |
| --- | --- | --- |
| C-C | [CH3] + [CH2]CNC(=O)C(N)S | 90.5 |
| C-C | [CH2]C + [CH2]NC(=O)C(N)S | 82.6 |
| C-N | [CH2]CC + [NH]C(=O)C(N)S | 99.3 |
| C-N | CCC[NH] + NC(S)[C]=O | 99.8 |
| C-C | CCCN[C]=O + N[CH]S | 79.2 |
| C-N | CCCNC(=O)[CH]S + [NH2] | 79.0 |
| C-S | CCCNC(=O)[CH]N + [SH] | 63.4 |
| C-H | [CH2]CCNC(=O)C(N)S + [H] | 101.5 |
| C-H | C[CH]CNC(=O)C(N)S + [H] | 99.3 |
| C-H | CC[CH]NC(=O)C(N)S + [H] | 95.2 |
| N-H | CCC[N]C(=O)C(N)S + [H] | 110.4 |
| C-H | CCCNC(=O)[C](N)S + [H] | 80.0 |
| N-H | CCCNC(=O)C([NH])S + [H] | 101.5 |
| S-H | CCCNC(=O)C(N)[S] + [H] | 88.5 |